Computed conformers (isolated molecules, atoms numbered as in the SMILES, hydrogens last, from a machine-learned potential, ±0.4 kJ/mol)

COC(=O)[C@@H]1N[C@H](NCN2CCCC[C@@H]2O)CC[C@@H]1NN:

| conformer | shape | energy above the lowest (kJ/mol) |
| --- | --- | --- |
| 1 | C1-O2-C3-O4 1°; O2-C3-C5-N6 -161°; N6-C7-N8-C9 70°; C7-N8-C9-N10 60°; N8-C9-N10-C11 -158°; C3 on C5 equatorial; N8 on C7 equatorial; N20 on C19 axial; C9 on N10 equatorial; O16 on C15 axial | 0.0 |
| 2 | C1-O2-C3-O4 4°; O2-C3-C5-N6 173°; N6-C7-N8-C9 82°; C7-N8-C9-N10 -74°; N8-C9-N10-C11 -67°; hydrogen bond N6-H···N10 2.22 Å | 10.3 |
| 3 | C1-O2-C3-O4 4°; O2-C3-C5-N6 -165°; N6-C7-N8-C9 66°; C7-N8-C9-N10 77°; N8-C9-N10-C11 58°; C3 on C5 equatorial; N8 on C7 equatorial; N20 on C19 axial; C9 on N10 equatorial; O16 on C15 axial | 13.4 |
| 4 | C1-O2-C3-O4 1°; O2-C3-C5-N6 16°; N6-C7-N8-C9 170°; C7-N8-C9-N10 -76°; N8-C9-N10-C11 -71° | 21.9 |
| 5 | C1-O2-C3-O4 1°; O2-C3-C5-N6 20°; N6-C7-N8-C9 59°; C7-N8-C9-N10 175°; N8-C9-N10-C11 92°; C3 on C5 equatorial; N8 on C7 equatorial; N20 on C19 axial; C9 on N10 axial; O16 on C15 equatorial; hydrogen bond O16-H···N8 2.25 Å | 22.7 |

CCO[C@@H]1CC[C@@H]1C(=O)Nc1nnsc1P(C)C:

| conformer | shape | energy above the lowest (kJ/mol) |
| --- | --- | --- |
| 1 | C1-C2-O3-C4 -180°; C2-O3-C4-C5 -70°; C6-C7-C8-O9 70°; C7-C8-N10-C11 -174°; C8-N10-C11-N12 144°; hydrogen bond N10-H···O3 1.86 Å | 0.0 |
| 2 | C1-C2-O3-C4 -177°; C2-O3-C4-C5 -176°; C6-C7-C8-O9 68°; C7-C8-N10-C11 170°; C8-N10-C11-N12 -117°; hydrogen bond N10-H···O3 1.88 Å | 4.7 |
| 3 | C1-C2-O3-C4 72°; C2-O3-C4-C5 -92°; C6-C7-C8-O9 63°; C7-C8-N10-C11 -172°; C8-N10-C11-N12 143°; hydrogen bond N10-H···O3 1.86 Å | 5.4 |
| 4 | C1-C2-O3-C4 -179°; C2-O3-C4-C5 -72°; C6-C7-C8-O9 74°; C7-C8-N10-C11 -169°; C8-N10-C11-N12 120°; hydrogen bond N10-H···O3 1.85 Å | 6.0 |
| 5 | C1-C2-O3-C4 -173°; C2-O3-C4-C5 -161°; C6-C7-C8-O9 -167°; C7-C8-N10-C11 -170°; C8-N10-C11-N12 143° | 12.4 |

CCO[C@@H]1CC[C@H]1C(=O)Nc1nnsc1P(C)C:

| conformer | shape | energy above the lowest (kJ/mol) |
| --- | --- | --- |
| 1 | C1-C2-O3-C4 -178°; C2-O3-C4-C5 -79°; C6-C7-C8-O9 -14°; C7-C8-N10-C11 -168°; C8-N10-C11-N12 132° | 0.0 |
| 2 | C1-C2-O3-C4 179°; C2-O3-C4-C5 180°; C6-C7-C8-O9 48°; C7-C8-N10-C11 176°; C8-N10-C11-N12 -131° | 1.1 |
| 3 | C1-C2-O3-C4 69°; C2-O3-C4-C5 -95°; C6-C7-C8-O9 47°; C7-C8-N10-C11 -172°; C8-N10-C11-N12 142° | 16.0 |
| 4 | C1-C2-O3-C4 179°; C2-O3-C4-C5 177°; C6-C7-C8-O9 -77°; C7-C8-N10-C11 172°; C8-N10-C11-N12 -139° | 18.3 |
| 5 | C1-C2-O3-C4 -87°; C2-O3-C4-C5 -174°; C6-C7-C8-O9 99°; C7-C8-N10-C11 0°; C8-N10-C11-N12 -7° | 21.3 |

CC[C@@H]1C(=O)NC(=O)[C@H]1NC(C)=O:

| conformer | shape | energy above the lowest (kJ/mol) |
| --- | --- | --- |
| 1 | C1-C2-C3-C4 65°; C7-C9-N10-C11 -155°; C9-N10-C11-C12 170° | 0.0 |
| 2 | C1-C2-C3-C4 -175°; C7-C9-N10-C11 51°; C9-N10-C11-C12 -172° | 0.8 |
| 3 | C1-C2-C3-C4 57°; C7-C9-N10-C11 51°; C9-N10-C11-C12 -171° | 1.6 |
| 4 | C1-C2-C3-C4 -73°; C7-C9-N10-C11 -173°; C9-N10-C11-C12 171° | 3.4 |
| 5 | C1-C2-C3-C4 -173°; C7-C9-N10-C11 -123°; C9-N10-C11-C12 167° | 3.5 |